Computed electron affinities of radicals (gas phase, 298.15 K, ±2 kJ/mol):

radical	anion	electron affinity (kJ/mol)
CC[CH]C(=O)NCSC	CC[CH-]C(=O)NCSC	154
CCCC(=O)[N]CSC	CCCC(=O)[N-]CSC	286
CCc1ccc(C([NH])=O)o1	CCc1ccc(C([NH-])=O)o1	285
[CH2]C(=O)NCC(F)C(=O)NCF	[CH2-]C(=O)NCC(F)C(=O)NCF	228
CC(=O)[N]CC(F)C(=O)NCF	CC(=O)[N-]CC(F)C(=O)NCF	342
CC(=O)NC[C](F)C(=O)NCF	CC(=O)NC[C-](F)C(=O)NCF	220
CC(=O)NCC(F)C(=O)[N]CF	CC(=O)NCC(F)C(=O)[N-]CF	355
[CH2]C(=O)OC1CCCC(N)C1	[CH2-]C(=O)OC1CCCC(N)C1	177
CC(=O)OC1CCCC([NH])C1	CC(=O)OC1CCCC([NH-])C1	101
N#Cc1nnc([S])c(CN)c1F	N#Cc1nnc([S-])c(CN)c1F	363